Enthalpies of isomers, calculated (isolated molecules, 298.15 K)

C5H8F3N (±0.8 kJ/mol)

isomer	relative enthalpy (kJ/mol)
NC/C=C/CC(F)(F)F	0.0
NC/C=C\CC(F)(F)F	6.7

C10H10F2S (±1 kJ/mol)

isomer	relative enthalpy (kJ/mol)
FC(F)/C(=C/c1cccs1)C1CC1	0.0
FC(F)/C(=C\c1cccs1)C1CC1	3.4

C7H9FO (±0.8 kJ/mol)

isomer	relative enthalpy (kJ/mol)
O=C(/C=C/F)CC1CC1	0.0
O=C(/C=C\F)CC1CC1	4.1

C9H13N (±1.9 kJ/mol)

isomer	relative enthalpy (kJ/mol)
CN(C)Cc1ccccc1	0.0
C#CN1CC[C@H](C2CC2)C1	255.4

C10H16O (±2 kJ/mol)

isomer	relative enthalpy (kJ/mol)
C=CC/C=C/C(=O)CC(C)C	0.0
C=C(C)CC(=O)CC1CCC1	20.2
CCCC(=O)/C=C/CC1CC1	29.8
CCC/C=C/C(=O)CC1CC1	33.2
C=C(C)C[C@H](C=O)C1CCC1	44.2
C#CCCC(=O)CC(C)(C)C	45.9
C=C[C@H](CC=O)CC1CCC1	56.7
CC#CC[C@H](C=O)C(C)(C)C	62.5
C=CC[C@H](CC=O)CC1CC1	64.9
C#CCC[C@H](C=O)C(C)(C)C	75.2
C#CCC[C@H](CC=O)C(C)C	85.4
O=CC[C@H](CC1CC1)C1CC1	88.9

C6H8N2 (±1.5 kJ/mol)

isomer	relative enthalpy (kJ/mol)
CC#C[C@H](N)CC#N	0.0
C#CC[C@](C)(N)C#N	4.8
CC#C[C@](C)(N)C#N	11.1